**Reaction energies, calculated (gas phase, 298.15 K, ±0.7 kcal/mol)**

| reaction | ΔH (kcal/mol) | Gibbs energy of reaction (kcal/mol) |
| --- | --- | --- |
| C=C(C)CC([SiH3])=S + chlorine, ClCl → C=C(CCl)CC([SiH3])=S + hydrogen chloride, Cl | -26.8 | -26.0 |
| C=C(C)CC([SiH3])=S + methane, C → propene, C=CC + CCC([SiH3])=S | 6.5 | 3.9 |
| C=CC(=S)Cc1ccc(C(F)(F)F)cc1 + water, O → OCCC(=S)Cc1ccc(C(F)(F)F)cc1 | -6.8 | 4.1 |
| C=CC(=S)Cc1ccc(C(F)(F)F)cc1 + 1,3-butadiene, C=CC=C → FC(F)(F)c1ccc(CC(=S)C2CC=CCC2)cc1 | -38.2 | -23.1 |
| C=CCC(=S)COC(F)(F)F + methane, C → propene, C=CC + CC(=S)COC(F)(F)F | 1.9 | -0.3 |
| C=CCC(=S)COC(F)(F)F + 1,3-butadiene, C=CC=C → FC(F)(F)OCC(=S)CC1CC=CCC1 | -39.5 | -24.1 |
| C=CCC(C)=S + hydrogen chloride, Cl → CC(=S)CC(C)Cl | -17.8 | -6.7 |
| C=CCC(C)=S + methane, C → 1-butene, C=CCC + CC=S | 7.5 | 5.6 |
| C=CCCC(=S)C(N)=O + chlorine, ClCl → C=CC(Cl)CC(=S)C(N)=O + hydrogen chloride, Cl | -29.9 | -29.1 |
| C=CCCC(=S)C(N)=O + 1,3-butadiene, C=CC=C → NC(=O)C(=S)CCC1CC=CCC1 | -39.6 | -24.6 |
| C=CCCC(=S)CCO + water, O → OCCCCC(=S)CCO | -8.5 | 3.7 |
| C=CCCC(=S)CCO + 1,3-butadiene, C=CC=C → OCCC(=S)CCC1CC=CCC1 | -38.6 | -23.3 |